Computed reaction thermochemistry (gas phase, 298.15 K, ±0.4 to 0.7 kcal/mol)

| reaction | type | reaction enthalpy (kcal/mol) |
| --- | --- | --- |
| O=CC1CCCC1O → O=CC1CCCC1=O + [H][H] | loss of hydrogen from the alcohol | 13.5 |
| O=CC1CCCC1O + NO → ON=CC1CCCC1O + O | oxime formation | -13.0 |
| O=CC1CCCC1O + OO → O=C(O)C1CCCC1O + O | oxidation of the C(=O)-H group with hydrogen peroxide | -89.2 |
| O=CC1CCCC1O + ClCl → O=CC1CCC(Cl)C1O + Cl | chlorination of a saturated carbon | -31.5 |
| O=CC1CCCC1O + C#N → N#CC(O)C1CCCC1O | addition of hydrogen cyanide to the carbonyl group | -14.9 |
| O=CC1CCCC1O + ClCl → O=CC1C(O)CCC1Cl + Cl | chlorination of a saturated carbon | -30.3 |
| O=CC1CCCC1O → O=CC1=CCCC1 + O | loss of water | 5.6 |
| O=CC1CCCC1O + O → OC(O)C1CCCC1O | hydration of the carbonyl group | -7.7 |
| FC=CS + O → OC(F)CS | addition of water to the C=C bond | -20.7 |
| FC=CS + C=CC=C → FC1CC=CCC1S | Diels-Alder reaction with 1,3-butadiene | -42.8 |
| FC=CS + [H][H] → FCCS | hydrogenation of the C=C bond | -28.8 |
| FC=CS + Br → FCC(S)Br | addition of hydrogen bromide to the C=C bond | -13.1 |
| FC=CS + Cl → FCC(S)Cl | addition of hydrogen chloride to the C=C bond | -11.2 |
| FC=CS + Br → FC(Br)CS | addition of hydrogen bromide to the C=C bond | -16.6 |
| FC=CS + BrBr → FC(Br)C(S)Br | addition of bromine to the C=C bond | -23.1 |
| FC=CS + O → OC(S)CF | addition of water to the C=C bond | -9.7 |
| CSC(N)C(=O)OCN + C → CC(=O)OCN + CSCN | exchange of groups with methane | 4.1 |
| CSC(N)C(=O)OCN + C → CSC(C)N + NCOC=O | exchange of groups with methane | 8.0 |
| CSC(N)C(=O)OCN + ClCl → CSC(N)(Cl)C(=O)OCN + Cl | chlorination of a saturated carbon | -28.6 |
| CSC(N)C(=O)OCN + O → CSC(N)C(=O)O + NCO | hydrolysis of the C(=O)-O bond | 4.6 |
| CSC(N)C(=O)OCN + OO → CS(=O)C(N)C(=O)OCN + O | oxidation of the sulfur atom with hydrogen peroxide | -51.9 |
| CSC(N)C(=O)OCN + ClCl → NCOC(=O)C(N)SCCl + Cl | chlorination of a saturated carbon | -26.3 |
| Nc1cocc1C=O + NO → Nc1cocc1C=NO + O | oxime formation | -16.2 |
| Nc1cocc1C=O + ClCl → Nc1coc(Cl)c1C=O + Cl | chlorination of the aromatic ring | -30.9 |
| Nc1cocc1C=O + C#N → N#CC(O)c1cocc1N | addition of hydrogen cyanide to the carbonyl group | -12.6 |
| Nc1cocc1C=O + O → Nc1cocc1C(O)O | hydration of the carbonyl group | -6.7 |
| Nc1cocc1C=O + O[N+](=O)[O-] → Nc1coc([N+](=O)[O-])c1C=O + O | nitration of the aromatic ring with nitric acid | -27.5 |
| Nc1cocc1C=O + C → C=O + Cc1cocc1N | exchange of groups with methane | 10.7 |
| Nc1cocc1C=O + CO → COC(O)c1cocc1N | addition of methanol to the carbonyl group | -11.6 |
| Nc1cocc1C=O + [H][H] → Nc1cocc1CO | hydrogenation of the C=O bond | -16.3 |
| FC(F)(F)C1CCOC1 + ClCl → FC(F)(F)C1(Cl)CCOC1 + Cl | chlorination of a saturated carbon | -26.0 |
| FC(F)(F)C1CCOC1 + C → CC1CCOC1 + FC(F)F | exchange of groups with methane | 9.3 |
| FC(F)(F)C1CCOC1 + ClCl → FC(F)(F)C1COC(Cl)C1 + Cl | chlorination of a saturated carbon | -34.5 |
| C1CC2NCOCC2N1 + ClCl → ClC12CCNC1COCN2 + Cl | chlorination of a saturated carbon | -35.7 |
| C1CC2NCOCC2N1 + ClCl → ClC12COCNC1CCN2 + Cl | chlorination of a saturated carbon | -38.9 |
| C=CC=CCC(=O)OC + BrBr → C=CC(Br)C(Br)CC(=O)OC | addition of bromine to the C=C bond | -24.8 |
| C=CC=CCC(=O)OC + C=CC=C → COC(=O)CC=CC1CC=CCC1 | Diels-Alder reaction with 1,3-butadiene | -35.8 |
| C=CC=CCC(=O)OC + [H][H] → C=CCCCC(=O)OC | hydrogenation of the C=C bond | -25.4 |
| C=CC=CCC(=O)OC + C → C=CC + C=CCC(=O)OC | exchange of groups with methane | 8.6 |
| C=CC=CCC(=O)OC + C=CC=C → C=CC1CC=CCC1CC(=O)OC | Diels-Alder reaction with 1,3-butadiene | -36.6 |
| C=CC=CCC(=O)OC + ClCl → C=CC=CC(Cl)C(=O)OC + Cl | chlorination of a saturated carbon | -25.7 |
| C=CC=CCC(=O)OC + Br → C=CC(Br)CCC(=O)OC | addition of hydrogen bromide to the C=C bond | -14.8 |
| C=CC=CCC(=O)OC + O → C=CCC(O)CC(=O)OC | addition of water to the C=C bond | -9.5 |
| C=CCOC(=O)O + BrBr → O=C(O)OCC(Br)CBr | addition of bromine to the C=C bond | -28.4 |
| C=CCOC(=O)O + O → O=C(O)OCCCO | addition of water to the C=C bond | -11.5 |
| C=CCOC(=O)O + O → C=CCO + O=C(O)O | hydrolysis of the C(=O)-O bond | 3.6 |
| C=CCOC(=O)O + Cl → O=C(O)OCCCCl | addition of hydrogen chloride to the C=C bond | -16.4 |
| C=CCOC(=O)O + C → C=C + CCOC(=O)O | exchange of groups with methane | 3.1 |
| C=CCOC(=O)O + Cl → CC(Cl)COC(=O)O | addition of hydrogen chloride to the C=C bond | -18.0 |
| C=CCOC(=O)O + CO → C=CCOC(=O)OC + O | esterification with methanol | -4.6 |
| C=CCOC(=O)O + C=CC=C → O=C(O)OCC1CC=CCC1 | Diels-Alder reaction with 1,3-butadiene | -41.2 |